Heats of reaction (computed, isolated molecules, 298.15 K, machine-learned potential, ±3 kJ/mol)

reaction,type,ΔH (kJ/mol)
C=CC(O)C(=O)CC1CC1 + chlorine (ClCl) → C=CC(O)C(=O)C(Cl)C1CC1 + hydrogen chloride (Cl),chlorination of a saturated carbon,-114.2
C=CC(O)C(=O)CC1CC1 + hydroxylamine (NO) → C=CC(O)C(CC1CC1)=NO + water (O),oxime formation,-38.2
CCC(N)CC(=O)O + methane (C) → CCC(N)CC + formic acid (O=CO),exchange of groups with methane,47.9
CCC(N)CC(=O)O + chlorine (ClCl) → CCC(N)C(Cl)C(=O)O + hydrogen chloride (Cl),chlorination of a saturated carbon,-114.8
COc1ccncc1NC(C)=O + nitric acid (O[N+](=O)[O-]) → COc1cc([N+](=O)[O-])ncc1NC(C)=O + water (O),nitration of the aromatic ring with nitric acid,-126.1
COc1ccncc1NC(C)=O + chlorine (ClCl) → CC(=O)Nc1cnccc1OCCl + hydrogen chloride (Cl),chlorination of a saturated carbon,-120.3